# Calculated effects of one substituent (gas phase, 298.15 K, ±0.5 kcal/mol)

## Bond dissociation enthalpy

substituent	molecule	product	bond dissociation enthalpy (kcal/mol)
trifluoromethyl	CS(=O)(=O)CCCC(F)(F)F	[CH2]S(C)(=O)=O + [CH2]CC(F)(F)F	92.5
methylthio	CSCCCS(C)(=O)=O	[CH2]CSC + [CH2]S(C)(=O)=O	92.5
chloro	CS(=O)(=O)CCCCl	[CH2]S(C)(=O)=O + [CH2]CCl	92.6
isopropyl	CC(C)CCCS(C)(=O)=O	[CH2]CC(C)C + [CH2]S(C)(=O)=O	92.7
ethyl	CCCCCS(C)(=O)=O	[CH2]CCC + [CH2]S(C)(=O)=O	92.7
mercapto	CS(=O)(=O)CCCS	[CH2]S(C)(=O)=O + [CH2]CS	92.9
methylsulfonyl	CS(=O)(=O)CCCS(C)(=O)=O	[CH2]S(C)(=O)=O + [CH2]CS(C)(=O)=O	92.9
cyclopropyl	CS(=O)(=O)CCCC1CC1	[CH2]S(C)(=O)=O + [CH2]CC1CC1	93.0
allyl	C=CCCCCS(C)(=O)=O	[CH2]CCC=C + [CH2]S(C)(=O)=O	93.1
benzyl	CS(=O)(=O)CCCCc1ccccc1	[CH2]S(C)(=O)=O + [CH2]CCc1ccccc1	93.4
2-hydroxyethyl	CS(=O)(=O)CCCCCO	[CH2]S(C)(=O)=O + [CH2]CCCO	93.4
formyl	CS(=O)(=O)CCCC=O	[CH2]S(C)(=O)=O + [CH2]CC=O	93.6
carboxy	CS(=O)(=O)CCCC(=O)O	[CH2]S(C)(=O)=O + [CH2]CC(=O)O	93.6
dimethylamino	CN(C)CCCS(C)(=O)=O	[CH2]CN(C)C + [CH2]S(C)(=O)=O	93.6
acetoxy	CC(=O)OCCCS(C)(=O)=O	[CH2]COC(C)=O + [CH2]S(C)(=O)=O	93.8
cyano	CS(=O)(=O)CCCC#N	[CH2]S(C)(=O)=O + [CH2]CC#N	94.0
methoxycarbonyl	COC(=O)CCCS(C)(=O)=O	[CH2]CC(=O)OC + [CH2]S(C)(=O)=O	94.1
amino	CS(=O)(=O)CCCN	[CH2]S(C)(=O)=O + [CH2]CN	94.2
hydroxymethyl	CS(=O)(=O)CCCCO	[CH2]S(C)(=O)=O + [CH2]CCO	95.1
acetamido	CC(=O)NCCCS(C)(=O)=O	[CH2]CNC(C)=O + [CH2]S(C)(=O)=O	96.1

substituent	molecule	product	bond dissociation enthalpy (kcal/mol)
tert-butyl	COC(=O)C(C)(C)CC(C)(C)C	COC(=O)[C](C)CC(C)(C)C + [CH3]	76.4
methylthio	COC(=O)C(C)(C)CSC	COC(=O)[C](C)CSC + [CH3]	78.7
carbamoyl	COC(=O)C(C)(C)CC(N)=O	COC(=O)[C](C)CC(N)=O + [CH3]	79.1
dimethylamino	COC(=O)C(C)(C)CN(C)C	COC(=O)[C](C)CN(C)C + [CH3]	79.7
mercapto	COC(=O)C(C)(C)CS	COC(=O)[C](C)CS + [CH3]	79.7
hydroxymethyl	COC(=O)C(C)(C)CCO	COC(=O)[C](C)CCO + [CH3]	79.8
benzyl	COC(=O)C(C)(C)CCc1ccccc1	COC(=O)[C](C)CCc1ccccc1 + [CH3]	79.9
H	COC(=O)C(C)(C)C	COC(=O)[C](C)C + [CH3]	80.1
trifluoromethyl	COC(=O)C(C)(C)CC(F)(F)F	COC(=O)[C](C)CC(F)(F)F + [CH3]	80.1
ethyl	CCCC(C)(C)C(=O)OC	CCC[C](C)C(=O)OC + [CH3]	80.2
phenyl	COC(=O)C(C)(C)Cc1ccccc1	COC(=O)[C](C)Cc1ccccc1 + [CH3]	80.4
acetyl	COC(=O)C(C)(C)CC(C)=O	COC(=O)[C](C)CC(C)=O + [CH3]	80.9
cyclopropyl	COC(=O)C(C)(C)CC1CC1	COC(=O)[C](C)CC1CC1 + [CH3]	81.0
chloro	COC(=O)C(C)(C)CCl	COC(=O)[C](C)CCl + [CH3]	81.3
methoxycarbonyl	COC(=O)CC(C)(C)C(=O)OC	COC(=O)C[C](C)C(=O)OC + [CH3]	81.5
nitro	COC(=O)C(C)(C)C[N+](=O)[O-]	COC(=O)[C](C)C[N+](=O)[O-] + [CH3]	81.9
fluoro	COC(=O)C(C)(C)CF	COC(=O)[C](C)CF + [CH3]	82.3
acetamido	COC(=O)C(C)(C)CNC(C)=O	COC(=O)[C](C)CNC(C)=O + [CH3]	82.4
hydroxy	COC(=O)C(C)(C)CO	COC(=O)[C](C)CO + [CH3]	82.7
acetoxy	COC(=O)C(C)(C)COC(C)=O	COC(=O)[C](C)COC(C)=O + [CH3]	82.9

## Cleavage of the disulfide with hydrogen with [H][H]

substituent	molecule	product	reaction enthalpy (kcal/mol)
H	CSSCS(C)(=O)=O	CS + CS(=O)(=O)CS	-4.9
carboxy	CS(=O)(=O)CSSCC(=O)O	CS(=O)(=O)CS + O=C(O)CS	-4.6
hydroxymethyl	CS(=O)(=O)CSSCCO	CS(=O)(=O)CS + OCCS	-4.3
ethyl	CCCSSCS(C)(=O)=O	CCCS + CS(=O)(=O)CS	-4.2
dimethylphosphino	CP(C)CSSCS(C)(=O)=O	CP(C)CS + CS(=O)(=O)CS	-3.7
propynyl	CC#CCSSCS(C)(=O)=O	CC#CCS + CS(=O)(=O)CS	-3.6
dihydroxyboryl	CS(=O)(=O)CSSCB(O)O	CS(=O)(=O)CS + OB(O)CS	-3.2